Calculated bonds broken and formed (gas phase, 298.15 K, bond dissociation enthalpies in kJ/mol, machine-learned potential, ±2 kJ/mol):

CCc1cocc1C + chloromethane, CCl → CCc1cocc1CC + hydrogen chloride, Cl; broken C-H in CCc1cocc1C 377.4, C-Cl in chloromethane, CCl 349.7; formed C-C in CCc1cocc1CC 325.8, H-Cl in hydrogen chloride, Cl 431.1; ΔH 727.1 - 756.9 = -29.8 kJ/mol